Conformers (calculated, gas phase, atoms numbered as in the SMILES, hydrogens last, machine-learned potential, ±0.1 kcal/mol):

O=C(CC1CC1)NC[N+](=O)[O-]

conformer: shape | relative energy (kcal/mol)
1: O1-C2-C3-C4 -167°; C2-C3-C4-C5 -81°; O1-C2-N7-C8 -13°; C2-N7-C8-N9 -80°; N7-C8-N9-O10 175° | 0.00
2: O1-C2-C3-C4 94°; C2-C3-C4-C5 -146°; O1-C2-N7-C8 -15°; C2-N7-C8-N9 -78°; N7-C8-N9-O10 -9° | 1.31
3: O1-C2-C3-C4 -32°; C2-C3-C4-C5 -158°; O1-C2-N7-C8 -13°; C2-N7-C8-N9 -78°; N7-C8-N9-O10 -8° | 1.34
4: O1-C2-C3-C4 54°; C2-C3-C4-C5 152°; O1-C2-N7-C8 -12°; C2-N7-C8-N9 -81°; N7-C8-N9-O10 -9° | 1.36
5: O1-C2-C3-C4 9°; C2-C3-C4-C5 157°; O1-C2-N7-C8 -12°; C2-N7-C8-N9 -78°; N7-C8-N9-O10 173° | 1.44

C#C[C@H](C=C)OC(=O)CC#N

1: C2-C3-C4-C5 5°; C2-C3-O6-C7 -81°; C3-O6-C7-O8 -1°; O6-C7-C9-C10 44° | 0.00
2: C2-C3-C4-C5 -126°; C2-C3-O6-C7 -83°; C3-O6-C7-O8 -1°; O6-C7-C9-C10 33° | 0.12
3: C2-C3-C4-C5 -1°; C2-C3-O6-C7 -154°; C3-O6-C7-O8 0°; O6-C7-C9-C10 -177° | 0.14
4: C2-C3-C4-C5 121°; C2-C3-O6-C7 -81°; C3-O6-C7-O8 -3°; O6-C7-C9-C10 173° | 0.45

COc1nsc(OC([N+](=O)[O-])[N+](=O)[O-])n1

1: C1-O2-C3-N4 0°; S5-C6-O7-C8 -177°; C6-O7-C8-N9 -163°; O7-C8-N9-O10 98°; O7-C8-N12-O13 -1° | 0.00
2: C1-O2-C3-N4 1°; S5-C6-O7-C8 -172°; C6-O7-C8-N9 -51°; O7-C8-N9-O10 -49°; O7-C8-N12-O13 -20° | 3.00

OCSSCO

1: H7-O1-C2-S3 71°; O1-C2-S3-S4 -67°; C2-S3-S4-C5 96°; S3-S4-C5-O6 -68°; S4-C5-O6-H12 71° | 0.00
2: H7-O1-C2-S3 -170°; O1-C2-S3-S4 76°; C2-S3-S4-C5 -86°; S3-S4-C5-O6 80°; S4-C5-O6-H12 -57°; hydrogen bond O6-H···O1 1.90 Å | 1.11
3: H7-O1-C2-S3 66°; O1-C2-S3-S4 -64°; C2-S3-S4-C5 -96°; S3-S4-C5-O6 55°; S4-C5-O6-H12 -70° | 2.81
4: H7-O1-C2-S3 53°; O1-C2-S3-S4 63°; C2-S3-S4-C5 84°; S3-S4-C5-O6 -71°; S4-C5-O6-H12 -58° | 3.38
5: H7-O1-C2-S3 171°; O1-C2-S3-S4 -73°; C2-S3-S4-C5 85°; S3-S4-C5-O6 59°; S4-C5-O6-H12 -65° | 4.43

O=C(Cl)/C=C\[C@H](O)C(F)F

1: O1-C2-C4-C5 -14°; C4-C5-C6-O7 -157°; C5-C6-O7-H14 -173°; C5-C6-C8-F9 173° | 0.00
2: O1-C2-C4-C5 15°; C4-C5-C6-O7 -72°; C5-C6-O7-H14 74°; C5-C6-C8-F9 55°; hydrogen bond O7-H···O1 2.04 Å | 0.04
3: O1-C2-C4-C5 15°; C4-C5-C6-O7 -73°; C5-C6-O7-H14 78°; C5-C6-C8-F9 -169°; hydrogen bond O7-H···O1 2.07 Å | 0.81
4: O1-C2-C4-C5 -2°; C4-C5-C6-O7 -146°; C5-C6-O7-H14 176°; C5-C6-C8-F9 -65° | 1.32
5: O1-C2-C4-C5 1°; C4-C5-C6-O7 32°; C5-C6-O7-H14 -52°; C5-C6-C8-F9 61°; hydrogen bond O7-H···O1 1.79 Å | 1.35

c1c(C2CC2)n[nH]c1C1CC1

1: C1-C2-C3-C4 151°; N7-C8-C9-C10 107° | 0.00
2: C1-C2-C3-C4 -34°; N7-C8-C9-C10 -128° | 0.29